# Conformers, computed (isolated molecules, atoms numbered as in the SMILES, hydrogens last, from a machine-learned potential, ±0.1 kcal/mol)

## CC(=O)C/C=C(/C)C(C)C

{"conformer": "1", "shape": "C1-C2-C4-C5 72°; C2-C4-C5-C6 79°; C5-C6-C8-C9 128°", "delta_e_kcal_per_mol": 0.00}
{"conformer": "2", "shape": "C1-C2-C4-C5 66°; C2-C4-C5-C6 75°; C5-C6-C8-C9 130°", "delta_e_kcal_per_mol": 0.00}
{"conformer": "3", "shape": "C1-C2-C4-C5 -173°; C2-C4-C5-C6 158°; C5-C6-C8-C9 125°", "delta_e_kcal_per_mol": 1.00}
{"conformer": "4", "shape": "C1-C2-C4-C5 -169°; C2-C4-C5-C6 134°; C5-C6-C8-C9 138°", "delta_e_kcal_per_mol": 1.01}

## CC(=O)C/C=C(\C)C(C)C

{"conformer": "1", "shape": "C1-C2-C4-C5 -67°; C2-C4-C5-C6 -79°; C5-C6-C8-C9 124°", "delta_e_kcal_per_mol": 0.00}
{"conformer": "2", "shape": "C1-C2-C4-C5 71°; C2-C4-C5-C6 78°; C5-C6-C8-C9 124°", "delta_e_kcal_per_mol": 0.03}
{"conformer": "3", "shape": "C1-C2-C4-C5 63°; C2-C4-C5-C6 80°; C5-C6-C8-C9 104°", "delta_e_kcal_per_mol": 0.47}
{"conformer": "4", "shape": "C1-C2-C4-C5 78°; C2-C4-C5-C6 -106°; C5-C6-C8-C9 -20°", "delta_e_kcal_per_mol": 0.50}
{"conformer": "5", "shape": "C1-C2-C4-C5 -177°; C2-C4-C5-C6 -127°; C5-C6-C8-C9 129°", "delta_e_kcal_per_mol": 0.73}

## CC(=O)C/C=C(/C)C(F)(F)F

{"conformer": "1", "shape": "C1-C2-C4-C5 178°; C2-C4-C5-C6 176°; C5-C6-C8-F9 127°", "delta_e_kcal_per_mol": 0.00}
{"conformer": "2", "shape": "C1-C2-C4-C5 -172°; C2-C4-C5-C6 151°; C5-C6-C8-F9 47°", "delta_e_kcal_per_mol": 0.01}
{"conformer": "3", "shape": "C1-C2-C4-C5 176°; C2-C4-C5-C6 -162°; C5-C6-C8-F9 87°", "delta_e_kcal_per_mol": 0.12}
{"conformer": "4", "shape": "C1-C2-C4-C5 -91°; C2-C4-C5-C6 111°; C5-C6-C8-F9 -26°", "delta_e_kcal_per_mol": 1.00}